# Computed conformers (gas phase, atoms numbered as in the SMILES, hydrogens last, machine-learned potential, ±0.1 kcal/mol)

## C[Si](C)(C)N([C@@H]1SCC[C@@H]2CNCC[C@H]21)S(=O)(=O)c1ccccn1

conformer: shape, energy above the lowest (kcal/mol)
1: C1-Si2-N5-C6 17°; Si2-N5-C6-S7 63°; Si2-N5-S16-O17 -134°; N5-S16-C19-C20 114°; N5 on C6 equatorial; C11 on C10 equatorial; C14 on C15 equatorial; C9 on C10 equatorial; C6 on C15 equatorial, 0.00
2: C1-Si2-N5-C6 11°; Si2-N5-C6-S7 63°; Si2-N5-S16-O17 135°; N5-S16-C19-C20 96°; N5 on C6 equatorial; C11 on C10 equatorial; C14 on C15 equatorial; C9 on C10 equatorial; C6 on C15 equatorial, 0.34
3: C1-Si2-N5-C6 -110°; Si2-N5-C6-S7 -108°; Si2-N5-S16-O17 -9°; N5-S16-C19-C20 129°; N5 on C6 equatorial; C11 on C10 equatorial; C14 on C15 equatorial; C9 on C10 equatorial; C6 on C15 equatorial, 0.69
4: C1-Si2-N5-C6 134°; Si2-N5-C6-S7 64°; Si2-N5-S16-O17 -129°; N5-S16-C19-C20 -94°; N5 on C6 equatorial; C11 on C10 equatorial; C14 on C15 equatorial; C9 on C10 equatorial; C6 on C15 equatorial, 1.00
5: C1-Si2-N5-C6 -154°; Si2-N5-C6-S7 -92°; Si2-N5-S16-O17 157°; N5-S16-C19-C20 122°, 4.71

## C[Si](C)(C)N([C@@H]1SCC[C@H]2CNCC[C@@H]21)S(=O)(=O)c1ccccn1

1: C1-Si2-N5-C6 129°; Si2-N5-C6-S7 55°; Si2-N5-S16-O17 137°; N5-S16-C19-C20 101°, 0.00
2: C1-Si2-N5-C6 -66°; Si2-N5-C6-S7 -102°; Si2-N5-S16-O17 -36°; N5-S16-C19-C20 135°, 0.75
3: C1-Si2-N5-C6 -112°; Si2-N5-C6-S7 -87°; Si2-N5-S16-O17 -141°; N5-S16-C19-C20 138°, 4.21
4: C1-Si2-N5-C6 52°; Si2-N5-C6-S7 -101°; Si2-N5-S16-O17 -175°; N5-S16-C19-C20 147°, 5.01

## C[Si](C)(C)N([C@@H]1SCC[C@H]2CNCC[C@H]21)S(=O)(=O)c1ccccn1

1: C1-Si2-N5-C6 9°; Si2-N5-C6-S7 -148°; Si2-N5-S16-O17 -5°; N5-S16-C19-C20 140°; N5 on C6 axial; C11 on C10 equatorial; C14 on C15 axial; C9 on C10 axial; C6 on C15 equatorial, 0.00
2: C1-Si2-N5-C6 117°; Si2-N5-C6-S7 69°; Si2-N5-S16-O17 138°; N5-S16-C19-C20 -116°, 2.26
3: C1-Si2-N5-C6 13°; Si2-N5-C6-S7 -119°; Si2-N5-S16-O17 -10°; N5-S16-C19-C20 133°, 2.99
4: C1-Si2-N5-C6 144°; Si2-N5-C6-S7 53°; Si2-N5-S16-O17 -29°; N5-S16-C19-C20 -139°, 3.34

## C[Si](C)(C)N(/C=N/O)C[C@H]1C[C@@H](CN)C1

1: C1-Si2-N5-C6 140°; Si2-N5-C6-N7 165°; C6-N7-O8-H26 -179°; Si2-N5-C9-C10 120°; N5-C9-C10-C11 -175°, 0.00
2: C1-Si2-N5-C6 -103°; Si2-N5-C6-N7 171°; C6-N7-O8-H26 -180°; Si2-N5-C9-C10 100°; N5-C9-C10-C11 77°, 0.52
3: C1-Si2-N5-C6 166°; Si2-N5-C6-N7 176°; C6-N7-O8-H26 180°; Si2-N5-C9-C10 -99°; N5-C9-C10-C11 70°, 0.62
4: C1-Si2-N5-C6 57°; Si2-N5-C6-N7 6°; C6-N7-O8-H26 -176°; Si2-N5-C9-C10 -79°; N5-C9-C10-C11 -171°, 0.84
5: C1-Si2-N5-C6 66°; Si2-N5-C6-N7 175°; C6-N7-O8-H26 -179°; Si2-N5-C9-C10 98°; N5-C9-C10-C11 -60°, 0.96